Bond strengths of CSC=[O+][O-] (computed, isolated molecules, 298.15 K, some bonds left out, ±0.017 eV)

bond: radicals formed, bond dissociation enthalpy (eV)
- C-H: [CH2]SC=[O+][O-] + [H], 4.081
- C-S: [CH3] + [O-][O+]=C[S], 2.210